Calculated bonds broken and formed (gas phase, 298.15 K, bond dissociation enthalpies in kcal/mol, ±0.5 kcal/mol)

O=[N+]([O-])c1cc(C2CC2)on1 + Cl → O=[N+]([O-])c1cc(Cl)on1 + C1CC1; broken C-C in O=[N+]([O-])c1cc(C2CC2)on1 123.2, Cl-H in Cl 103.0; formed C-Cl in O=[N+]([O-])c1cc(Cl)on1 99.7, C-H in C1CC1 108.7; ΔH 226.2 - 208.4 = 17.8 kcal/mol